Computed proton affinities (isolated molecules, 298.15 K, ±0.02 eV)

O=CCCCC(F)(F)F:

ion formed: atom | proton affinity (eV)
- [OH+]=CCCCC(F)(F)F: O | 8.169

CC(C)C=NO:

- CC(C)C=[NH+]O: N | 8.922
- CC(C)C=N[OH2+]: O | 7.936

C#CCC(N)CN(C)C:

- C#CCC(N)C[NH+](C)C: N | 10.298
- C#CCC([NH3+])CN(C)C: N | 10.003